**Bonds broken and formed, computed (isolated molecules, 298.15 K, bond dissociation enthalpies in kcal/mol, ±0.5 kcal/mol)**

C=CCCS(C)(=O)=O + hydrogen peroxide (OO) -> C=CCCS(=O)(=O)O + methanol (CO): ΔH -61.5 kcal/mol
  broken: S-C in C=CCCS(C)(=O)=O 71.2, O-O in hydrogen peroxide (OO) 50.1
  formed: S-O in C=CCCS(=O)(=O)O 91.0, C-O in methanol (CO) 91.8

CC(=O)CCS(C)(=O)=O + hydrogen chloride (Cl) -> CS(=O)(=O)CCl + acetone (CC(C)=O): ΔH 12.8 kcal/mol
  broken: C-C in CC(=O)CCS(C)(=O)=O 88.6, Cl-H in hydrogen chloride (Cl) 103.0
  formed: C-Cl in CS(=O)(=O)CCl 82.4, C-H in acetone (CC(C)=O) 96.4

CS(=O)(=O)CB(O)O + ammonia (N) -> CS(N)(=O)=O + CB(O)O: ΔH 3.2 kcal/mol
  broken: S-C in CS(=O)(=O)CB(O)O 73.2, N-H in ammonia (N) 107.2
  formed: S-N in CS(N)(=O)=O 78.4, C-H in CB(O)O 98.8

CS(=O)(=O)CC(F)F + hydrogen peroxide (OO) -> O=S(=O)(O)CC(F)F + methanol (CO): ΔH -59.2 kcal/mol
  broken: S-C in CS(=O)(=O)CC(F)F 73.7, O-O in hydrogen peroxide (OO) 50.1
  formed: S-O in O=S(=O)(O)CC(F)F 91.2, C-O in methanol (CO) 91.8